Conformers (calculated, gas phase, atoms numbered as in the SMILES, hydrogens last, machine-learned potential, ±0.1 kcal/mol)

**CC(CO)=[N+]=[N-]**

conformer	shape	ΔE (kcal/mol)
1	C1-C2-C3-O4 -65°; C2-C3-O4-H12 -59°	0.00
2	C1-C2-C3-O4 -68°; C2-C3-O4-H12 170°	0.98
3	C1-C2-C3-O4 77°; C2-C3-O4-H12 -65°	1.14

**CC(Cc1ccccc1)=[N+]=[N-]**

conformer	shape	ΔE (kcal/mol)
1	C1-C2-C3-C4 61°; C2-C3-C4-C5 -123°	0.00
2	C1-C2-C3-C4 -179°; C2-C3-C4-C5 84°	0.73

**CN(C)CC=[N+]=[N-]**

conformer	shape	ΔE (kcal/mol)
1	C1-N2-C4-C5 -172°; N2-C4-C5-N6 -106°	0.00
2	C1-N2-C4-C5 -62°; N2-C4-C5-N6 -96°	0.07
3	C1-N2-C4-C5 -65°; N2-C4-C5-N6 -66°	0.53

**CS(=O)(=O)CC=[N+]=[N-]**

conformer	shape	ΔE (kcal/mol)
1	C1-S2-C5-C6 -63°; S2-C5-C6-N7 97°	0.00
2	C1-S2-C5-C6 61°; S2-C5-C6-N7 74°	0.43
3	C1-S2-C5-C6 180°; S2-C5-C6-N7 -87°	0.91

**[N-]=[N+]=CCC=O**

conformer	shape	ΔE (kcal/mol)
1	N2-C3-C4-C5 -108°; C3-C4-C5-O6 -124°	0.00
2	N2-C3-C4-C5 -112°; C3-C4-C5-O6 -1°	0.32
3	N2-C3-C4-C5 -76°; C3-C4-C5-O6 125°	0.41

**[N-]=[N+]=CCCc1ccccc1**

conformer	shape	ΔE (kcal/mol)
1	N2-C3-C4-C5 -90°; C3-C4-C5-C6 63°; C4-C5-C6-C7 -95°	0.00
2	N2-C3-C4-C5 -108°; C3-C4-C5-C6 -61°; C4-C5-C6-C7 -78°	0.21
3	N2-C3-C4-C5 -106°; C3-C4-C5-C6 -178°; C4-C5-C6-C7 87°	0.46
4	N2-C3-C4-C5 0°; C3-C4-C5-C6 -180°; C4-C5-C6-C7 -89°	0.94
5	N2-C3-C4-C5 0°; C3-C4-C5-C6 180°; C4-C5-C6-C7 180°	2.17